Isomers of C9H10N2O (calculated, gas phase, 298.15 K, ±0.9 kJ/mol)

isomer: relative enthalpy (kJ/mol)
N#CC[C@H]1CC[C@H](CC#N)C1=O: 0.0
N#CC[C@H]1CC[C@@H](CC#N)C1=O: 3.8